**Enthalpies of homolysis, calculated (isolated molecules, 298.15 K, some bonds left out, ±0.4 kcal/mol)**

CC=[N+](C)[O-]

| bond | radicals formed | enthalpy of homolysis (kcal/mol) |
| --- | --- | --- |
| C-H | [CH2]C=[N+](C)[O-] + [H] (hydrogen atom) | 77.8 |
| C-H | [CH2][N+]([O-])=CC + [H] (hydrogen atom) | 95.2 |
| C-C | [CH3] (methyl radical) + [CH]=[N+](C)[O-] | 108.2 |
| C-H | C[C]=[N+](C)[O-] + [H] (hydrogen atom) | 112.7 |

COC=[N+](C)[O-]

| bond | radicals formed | enthalpy of homolysis (kcal/mol) |
| --- | --- | --- |
| C-H | [CH2][N+]([O-])=COC + [H] (hydrogen atom) | 94.7 |
| C-H | [CH2]OC=[N+](C)[O-] + [H] (hydrogen atom) | 98.5 |
| C-H | CO[C]=[N+](C)[O-] + [H] (hydrogen atom) | 101.1 |
| C-O | C[O] (methoxy radical) + [CH]=[N+](C)[O-] | 102.3 |

C[N+]([O-])=CC(F)(F)F

| bond | radicals formed | enthalpy of homolysis (kcal/mol) |
| --- | --- | --- |
| C-H | [CH2][N+]([O-])=CC(F)(F)F + [H] (hydrogen atom) | 97.1 |
| C-F | C[N+]([O-])=C[C](F)F + [F] (fluorine atom) | 105.4 |
| C-C | [CH]=[N+](C)[O-] + F[C](F)F | 108.0 |
| C-H | C[N+]([O-])=[C]C(F)(F)F + [H] (hydrogen atom) | 116.8 |

C[N+]([O-])=CC(N)=O

| bond | radicals formed | enthalpy of homolysis (kcal/mol) |
| --- | --- | --- |
| C-H | [CH2][N+]([O-])=CC(N)=O + [H] (hydrogen atom) | 95.7 |
| C-N | C[N+]([O-])=C[C]=O + [NH2] (amino radical) | 104.2 |
| C-C | [CH]=[N+](C)[O-] + N[C]=O | 107.4 |
| N-H | C[N+]([O-])=CC([NH])=O + [H] (hydrogen atom) | 116.5 |
| C-H | C[N+]([O-])=[C]C(N)=O + [H] (hydrogen atom) | 117.0 |

C[N+]([O-])=CC1CO1

| bond | radicals formed | enthalpy of homolysis (kcal/mol) |
| --- | --- | --- |
| C-H | C[N+]([O-])=C[C]1CO1 + [H] (hydrogen atom) | 85.1 |
| C-H | [CH2][N+]([O-])=CC1CO1 + [H] (hydrogen atom) | 94.9 |
| C-H | C[N+]([O-])=CC1[CH]O1 + [H] (hydrogen atom) | 103.3 |
| C-C | [CH]=[N+](C)[O-] + [CH]1CO1 | 112.1 |
| C-H | C[N+]([O-])=[C]C1CO1 + [H] (hydrogen atom) | 114.4 |

C[N+]([O-])=CCC(=O)O

| bond | radicals formed | enthalpy of homolysis (kcal/mol) |
| --- | --- | --- |
| C-C | [CH2]C=[N+](C)[O-] + O=[C]O | 71.0 |
| C-H | C[N+]([O-])=C[CH]C(=O)O + [H] (hydrogen atom) | 80.0 |
| C-H | [CH2][N+]([O-])=CCC(=O)O + [H] (hydrogen atom) | 95.5 |
| C-C | [CH]=[N+](C)[O-] + [CH2]C(=O)O | 106.3 |
| C-O | C[N+]([O-])=CC[C]=O + [OH] (hydroxyl radical) | 112.6 |
| C-H | C[N+]([O-])=[C]CC(=O)O + [H] (hydrogen atom) | 113.2 |
| O-H | C[N+]([O-])=CCC([O])=O + [H] (hydrogen atom) | 113.2 |

C[N+]([O-])=CCCO

| bond | radicals formed | enthalpy of homolysis (kcal/mol) |
| --- | --- | --- |
| C-C | [CH2]C=[N+](C)[O-] + [CH2]O | 64.7 |
| C-H | C[N+]([O-])=C[CH]CO + [H] (hydrogen atom) | 77.8 |
| C-H | C[N+]([O-])=CC[CH]O + [H] (hydrogen atom) | 91.8 |
| C-H | [CH2][N+]([O-])=CCCO + [H] (hydrogen atom) | 95.1 |
| C-O | [CH2]CC=[N+](C)[O-] + [OH] (hydroxyl radical) | 97.4 |
| O-H | C[N+]([O-])=CCC[O] + [H] (hydrogen atom) | 105.9 |
| C-C | [CH]=[N+](C)[O-] + [CH2]CO | 110.1 |
| C-H | C[N+]([O-])=[C]CCO + [H] (hydrogen atom) | 110.6 |